**Bonds broken and formed, calculated (gas phase, 298.15 K, bond dissociation enthalpies in kJ/mol, ±2 kJ/mol)**

COc1ccc(N(O)C(=O)O)cc1 + hydrogen ([H][H]) → COc1ccc(NC(=O)O)cc1 + water (O); broken N-O in COc1ccc(N(O)C(=O)O)cc1 208.8, H-H in hydrogen ([H][H]) 435.4; formed N-H in COc1ccc(NC(=O)O)cc1 398.2, O-H in water (O) 496.4; ΔH 644.2 - 894.6 = -250.4 kJ/mol